**Reaction energies (calculated, gas phase, 298.15 K, machine-learned potential, ±0.03 eV)**

reaction: type | ΔH (eV)
- C#CCCSSCOC(F)(F)F + [H][H] = C#CCCS + FC(F)(F)OCS: cleavage of the disulfide with hydrogen | -0.197